Calculated effects of one substituent (gas phase)

**Length of the C-C bond**

substituent: molecule | length of the C-C bond (Å)
- phenoxy: CC#CCC(=C=O)Oc1ccccc1 | 1.501
- amino: CC#CCC(N)=C=O | 1.505
- H: CC#CCC=C=O | 1.512
- 4-methylphenyl: CC#CCC(=C=O)c1ccc(C)cc1 | 1.515
- hydroxymethyl: CC#CCC(=C=O)CO | 1.514
- acetamido: CC#CCC(=C=O)NC(C)=O | 1.505

- 2-furyl: O=C(C(=O)C1CC1)c1ccco1 | 1.539
- amino: NC(=O)C(=O)C1CC1 | 1.538
- H: O=CC(=O)C1CC1 | 1.524
- 4-pyridyl: O=C(C(=O)C1CC1)c1ccncc1 | 1.535
- 2-oxopropyl: CC(=O)CC(=O)C(=O)C1CC1 | 1.535
- methoxy: COC(=O)C(=O)C1CC1 | 1.537

**Length of the N:N bond**

substituent: molecule | length of the N:N bond (Å)
- isopropyl: Cc1cc(C(C)C)n[nH]1 | 1.351
- fluoro: Cc1cc(F)n[nH]1 | 1.354
- acetamido: CC(=O)Nc1cc(C)[nH]n1 | 1.351
- hydroxymethyl: Cc1cc(CO)n[nH]1 | 1.348
- mercapto: Cc1cc(S)n[nH]1 | 1.353
- acetyl: CC(=O)c1cc(C)[nH]n1 | 1.339
- acetoxy: CC(=O)Oc1cc(C)[nH]n1 | 1.349
- ethynyl: C#Cc1cc(C)[nH]n1 | 1.342
- dimethylamino: Cc1cc(N(C)C)n[nH]1 | 1.358
- methoxycarbonyl: COC(=O)c1cc(C)[nH]n1 | 1.338
- trifluoromethyl: Cc1cc(C(F)(F)F)n[nH]1 | 1.340
- methylsulfonyl: Cc1cc(S(C)(=O)=O)n[nH]1 | 1.340
- aminomethyl: Cc1cc(CN)n[nH]1 | 1.351
- benzyl: Cc1cc(Cc2ccccc2)n[nH]1 | 1.350
- H: Cc1ccn[nH]1 | 1.347
- bromo: Cc1cc(Br)n[nH]1 | 1.350
- chloro: Cc1cc(Cl)n[nH]1 | 1.350
- vinyl: C=Cc1cc(C)[nH]n1 | 1.345
- hydroxy: Cc1cc(O)n[nH]1 | 1.359
- phenyl: Cc1cc(-c2ccccc2)n[nH]1 | 1.345